## Deprotonation enthalpies of CC(=O)OCOC(=O)C(O)C(C)(C)C (calculated, isolated molecules, 298.15 K, ±2 kJ/mol)

ion formed: atom, deprotonation enthalpy (kJ/mol)
[CH2-]C(=O)OCOC(=O)C(O)C(C)(C)C: C, 1491
CC(=O)OCOC(=O)C([O-])C(C)(C)C: O, 1520
CC(=O)OCOC(=O)[C-](O)C(C)(C)C: C, 1523